**Computed conformers (gas phase, atoms numbered as in the SMILES, hydrogens last, ±0.4 kJ/mol)**

**C#C[C@@H]1[C@H](CN)CCC[C@@H]1S(N)(=O)=O**

{"conformer": "1", "shape": "C3-C4-C5-N6 55°; C4-C5-N6-H20 -80°; C9-C10-S11-N12 -50°; C10-S11-N12-H29 136°; C2 on C3 axial; C5 on C4 equatorial; S11 on C10 equatorial", "relative_energy_kj_per_mol": 0.0}
{"conformer": "2", "shape": "C3-C4-C5-N6 59°; C4-C5-N6-H20 -167°; C9-C10-S11-N12 -51°; C10-S11-N12-H29 137°; C2 on C3 axial; C5 on C4 equatorial; S11 on C10 equatorial", "relative_energy_kj_per_mol": 0.9}
{"conformer": "3", "shape": "C3-C4-C5-N6 55°; C4-C5-N6-H20 53°; C9-C10-S11-N12 -50°; C10-S11-N12-H29 -96°; C2 on C3 axial; C5 on C4 equatorial; S11 on C10 equatorial", "relative_energy_kj_per_mol": 1.0}
{"conformer": "4", "shape": "C3-C4-C5-N6 171°; C4-C5-N6-H20 -56°; C9-C10-S11-N12 -50°; C10-S11-N12-H29 136°; C2 on C3 axial; C5 on C4 equatorial; S11 on C10 equatorial", "relative_energy_kj_per_mol": 4.3}
{"conformer": "5", "shape": "C3-C4-C5-N6 55°; C4-C5-N6-H20 -67°; C9-C10-S11-N12 71°; C10-S11-N12-H29 113°; C2 on C3 axial; C5 on C4 equatorial; S11 on C10 equatorial", "relative_energy_kj_per_mol": 5.9}

**C=C[C@@H](F)O/C=C/S**

{"conformer": "1", "shape": "C1-C2-C3-F4 -133°; C2-C3-O5-C6 168°; C3-O5-C6-C7 11°; C6-C7-S8-H15 -122°", "relative_energy_kj_per_mol": 0.0}
{"conformer": "2", "shape": "C1-C2-C3-F4 116°; C2-C3-O5-C6 170°; C3-O5-C6-C7 -176°; C6-C7-S8-H15 -120°", "relative_energy_kj_per_mol": 1.5}
{"conformer": "3", "shape": "C1-C2-C3-F4 114°; C2-C3-O5-C6 168°; C3-O5-C6-C7 15°; C6-C7-S8-H15 6°", "relative_energy_kj_per_mol": 5.1}
{"conformer": "4", "shape": "C1-C2-C3-F4 -133°; C2-C3-O5-C6 167°; C3-O5-C6-C7 16°; C6-C7-S8-H15 5°", "relative_energy_kj_per_mol": 6.7}
{"conformer": "5", "shape": "C1-C2-C3-F4 114°; C2-C3-O5-C6 173°; C3-O5-C6-C7 -149°; C6-C7-S8-H15 2°", "relative_energy_kj_per_mol": 6.8}

**O=CCO**

{"conformer": "1", "shape": "O1-C2-C3-O4 0°; C2-C3-O4-H8 0°; hydrogen bond O4-H···O1 2.07 Å", "relative_energy_kj_per_mol": 0.0}
{"conformer": "2", "shape": "O1-C2-C3-O4 -162°; C2-C3-O4-H8 77°", "relative_energy_kj_per_mol": 15.4}